# Calculated geometry and vibrations (gas phase, Å, at the energy minimum)

## CC(=O)C[C@@H]1COC(=O)C1, C7H10O3

20
CC(=O)C[C@@H]1COC(=O)C1
C -1.833 1.847 1.664
C -1.453 0.552 0.997
O -1.977 -0.500 1.290
C -0.377 0.631 -0.067
C -0.031 -0.720 -0.671
C 0.744 -1.592 0.317
O 2.125 -1.219 0.157
C 2.322 -0.659 -1.062
O 3.398 -0.299 -1.439
C 0.995 -0.586 -1.790
H -2.157 2.572 0.918
H -2.628 1.673 2.382
H -0.965 2.271 2.169
H -0.725 1.323 -0.839
H 0.509 1.101 0.372
H -0.942 -1.221 -0.988
H 0.641 -2.652 0.087
H 0.475 -1.423 1.354
H 0.950 -1.431 -2.479
H 0.932 0.330 -2.371

Harmonic vibrations (cm^-1): 36, 64, 98, 100, 173, 180, 300, 335, 416, 468, 501, 554, 596, 693, 718, 830, 843, 864, 897, 926, 974, 989, 1038, 1042, 1103, 1129, 1186, 1198, 1205, 1225, 1253, 1286, 1323, 1361, 1396, 1400, 1420, 1456, 1472, 1475, 1486, 1533, 1772, 1850, 3023, 3045, 3063, 3066, 3068, 3115, 3116, 3138, 3154, 3166
Zero-point energy: 431 kJ/mol
Entropy at 298.15 K (vibrations below 60 cm^-1 counted as 60): 415.0 J/(mol K)
Rotational constants (GHz): 3.094, 0.723, 0.685

## CC(=O)C[C@@H]1COC(=O)[C@@H]1B(O)O, C7H11BO5

24
CC(=O)C[C@@H]1COC(=O)[C@@H]1B(O)O
C 1.550 2.599 -1.221
C 1.475 1.359 -0.380
O 2.367 0.531 -0.390
C 0.222 1.155 0.445
C -0.721 0.203 -0.288
C -2.072 0.034 0.398
O -2.629 -1.151 -0.175
C -1.627 -1.943 -0.659
O -1.848 -2.988 -1.191
C -0.294 -1.270 -0.414
B 0.398 -1.866 0.901
O 1.685 -1.609 1.229
O -0.368 -2.627 1.727
H 0.631 2.719 -1.795
H 1.631 3.467 -0.565
H 2.408 2.556 -1.883
H -0.278 2.113 0.600
H 0.499 0.745 1.417
H -0.907 0.596 -1.293
H -2.763 0.853 0.214
H -1.953 -0.111 1.474
H 0.355 -1.452 -1.269
H 2.109 -0.972 0.632
H 0.129 -2.940 2.486

Harmonic vibrations (cm^-1): 44, 70, 90, 120, 139, 151, 161, 171, 219, 277, 331, 357, 431, 453, 497, 526, 560, 599, 641, 659, 695, 706, 824, 824, 826, 894, 903, 936, 993, 1022, 1030, 1062, 1084, 1097, 1138, 1144, 1159, 1197, 1224, 1233, 1249, 1283, 1310, 1349, 1377, 1389, 1402, 1418, 1456, 1469, 1484, 1496, 1526, 1756, 1856, 3018, 3040, 3042, 3050, 3099, 3108, 3111, 3125, 3170, 3627, 3849
Zero-point energy: 500 kJ/mol
Entropy at 298.15 K (vibrations below 60 cm^-1 counted as 60): 467.4 J/(mol K)
Rotational constants (GHz): 1.201, 0.601, 0.485

## CC(=O)C[C@@H]1COC(=O)[C@H]1CCl, C8H11ClO3

23
CC(=O)C[C@@H]1COC(=O)[C@H]1CCl
C 0.938 2.380 2.389
C 1.123 1.161 1.525
O 2.134 0.493 1.560
C -0.029 0.809 0.609
C 0.205 -0.451 -0.203
C 1.374 -0.325 -1.184
O 1.065 -1.187 -2.295
C -0.246 -1.486 -2.316
O -0.747 -2.174 -3.158
C -0.948 -0.836 -1.128
C -1.980 -1.797 -0.583
Cl -2.969 -1.050 0.706
H 1.826 2.547 2.989
H 0.072 2.244 3.037
H 0.740 3.252 1.766
H -0.930 0.713 1.217
H -0.208 1.662 -0.054
H 0.410 -1.283 0.475
H 1.469 0.695 -1.562
H 2.320 -0.644 -0.766
H -1.452 0.058 -1.509
H -2.659 -2.110 -1.368
H -1.506 -2.672 -0.146

Harmonic vibrations (cm^-1): 26, 40, 57, 96, 107, 122, 161, 169, 251, 277, 312, 318, 458, 495, 533, 564, 607, 682, 707, 781, 817, 837, 858, 928, 953, 971, 990, 1069, 1078, 1110, 1124, 1157, 1171, 1195, 1215, 1232, 1256, 1278, 1298, 1330, 1362, 1375, 1388, 1403, 1429, 1459, 1475, 1486, 1494, 1532, 1772, 1838, 3025, 3038, 3046, 3047, 3062, 3087, 3096, 3118, 3167, 3169, 3174
Zero-point energy: 483 kJ/mol
Entropy at 298.15 K (vibrations below 60 cm^-1 counted as 60): 473.3 J/(mol K)
Rotational constants (GHz): 0.957, 0.584, 0.384

## CC(=O)C[C@@H]1COC(=O)[C@@H]1CO, C8H12O4

24
CC(=O)C[C@@H]1COC(=O)[C@@H]1CO
C 3.270 -0.918 0.076
C 2.230 0.152 0.273
O 2.505 1.239 0.735
C 0.819 -0.203 -0.144
C -0.170 0.917 0.137
C -0.426 1.075 1.636
O -1.488 0.144 1.943
C -2.181 -0.139 0.825
O -3.099 -0.913 0.803
C -1.594 0.626 -0.345
C -1.818 -0.109 -1.659
O -1.497 -1.484 -1.583
H 3.001 -1.803 0.654
H 3.303 -1.219 -0.971
H 4.243 -0.553 0.389
H 0.526 -1.129 0.359
H 0.837 -0.461 -1.205
H 0.216 1.846 -0.278
H 0.423 0.816 2.259
H -0.766 2.080 1.887
H -2.138 1.577 -0.386
H -1.184 0.319 -2.434
H -2.858 0.025 -1.965
H -2.154 -1.886 -1.006

Harmonic vibrations (cm^-1): 33, 65, 96, 101, 118, 143, 189, 203, 227, 301, 342, 408, 469, 495, 528, 546, 596, 642, 710, 758, 817, 835, 862, 901, 935, 972, 1007, 1008, 1031, 1047, 1104, 1132, 1151, 1192, 1204, 1221, 1226, 1243, 1292, 1327, 1340, 1370, 1396, 1398, 1412, 1418, 1434, 1450, 1475, 1486, 1509, 1531, 1769, 1826, 3022, 3041, 3043, 3047, 3071, 3081, 3098, 3107, 3116, 3161, 3165, 3795
Zero-point energy: 521 kJ/mol
Entropy at 298.15 K (vibrations below 60 cm^-1 counted as 60): 457.7 J/(mol K)
Rotational constants (GHz): 1.508, 0.638, 0.531

## CC(=O)C[C@@H]1COC(=O)[C@@H]1N(C)C, C9H15NO3

28
CC(=O)C[C@@H]1COC(=O)[C@@H]1N(C)C
C -0.829 2.161 -2.293
C -1.358 1.378 -1.124
O -2.314 0.639 -1.218
C -0.639 1.575 0.195
C -0.856 0.406 1.132
C -0.083 0.493 2.449
O 0.220 -0.858 2.829
C 0.053 -1.710 1.788
O 0.317 -2.875 1.870
C -0.433 -0.949 0.554
N 0.578 -0.877 -0.497
C 1.928 -0.641 -0.000
C 0.557 -2.067 -1.341
H -0.696 3.209 -2.022
H 0.152 1.764 -2.558
H -1.502 2.073 -3.141
H 0.420 1.740 -0.003
H -1.022 2.500 0.640
H -1.920 0.332 1.358
H 0.858 1.036 2.344
H -0.657 0.939 3.257
H -1.293 -1.467 0.137
H 2.593 -0.496 -0.850
H 1.960 0.261 0.608
H 2.314 -1.476 0.599
H 1.268 -1.929 -2.155
H -0.437 -2.187 -1.767
H 0.823 -2.977 -0.792

Harmonic vibrations (cm^-1): 36, 60, 83, 99, 134, 143, 174, 185, 223, 257, 266, 285, 321, 380, 407, 411, 464, 486, 539, 606, 657, 692, 721, 820, 842, 867, 908, 927, 977, 1006, 1042, 1062, 1068, 1089, 1117, 1123, 1172, 1188, 1196, 1202, 1214, 1232, 1254, 1278, 1308, 1320, 1361, 1387, 1398, 1408, 1423, 1444, 1461, 1474, 1475, 1486, 1492, 1505, 1516, 1530, 1539, 1775, 1835, 2980, 2998, 3028, 3042, 3052, 3077, 3084, 3086, 3096, 3113, 3122, 3123, 3127, 3128, 3164
Zero-point energy: 625 kJ/mol
Entropy at 298.15 K (vibrations below 60 cm^-1 counted as 60): 483.2 J/(mol K)
Rotational constants (GHz): 1.235, 0.626, 0.521

## CC(=O)C[C@@H]1COC(=O)[C@H]1OC(F)(F)F, C8H9F3O4

24
CC(=O)C[C@@H]1COC(=O)[C@H]1OC(F)(F)F
C 2.792 -0.875 2.086
C 1.310 -0.811 1.838
O 0.498 -1.134 2.677
C 0.876 -0.314 0.475
C -0.623 -0.141 0.349
C -1.442 -1.429 0.408
O -2.668 -1.143 -0.297
C -2.518 -0.065 -1.094
O -3.391 0.409 -1.751
C -1.069 0.405 -0.991
O -0.981 1.821 -1.054
C -0.365 2.315 -2.140
F -0.400 3.628 -2.071
F 0.922 1.930 -2.199
F -0.928 1.923 -3.279
H 3.207 0.133 2.060
H 3.285 -1.446 1.299
H 2.987 -1.325 3.054
H 1.248 -1.020 -0.275
H 1.385 0.631 0.270
H -0.985 0.537 1.124
H -0.935 -2.252 -0.100
H -1.698 -1.727 1.417
H -0.507 -0.053 -1.808

Harmonic vibrations (cm^-1): 27, 33, 46, 67, 76, 104, 115, 172, 179, 196, 242, 304, 344, 379, 446, 459, 489, 528, 547, 596, 631, 668, 680, 689, 731, 818, 841, 904, 925, 935, 975, 991, 1058, 1104, 1127, 1139, 1166, 1181, 1199, 1208, 1226, 1234, 1280, 1288, 1328, 1330, 1363, 1387, 1402, 1414, 1447, 1458, 1474, 1487, 1534, 1775, 1874, 3022, 3046, 3050, 3056, 3069, 3081, 3116, 3168, 3179
Zero-point energy: 457 kJ/mol
Entropy at 298.15 K (vibrations below 60 cm^-1 counted as 60): 512.2 J/(mol K)
Rotational constants (GHz): 0.808, 0.405, 0.291